Computed bond strengths (gas phase, 298.15 K, from a machine-learned potential, ±0.5 kcal/mol):

C=C(C=CC=O)C1CO1

bond: radicals formed | bond dissociation enthalpy (kcal/mol)
- C-C: C=[C]C1CO1 + [CH]=CC=O | 116.2
- C-H: [CH]=C(C=CC=O)C1CO1 + hydrogen atom, [H] | 113.4
- C-H: C=C(C=[C]C=O)C1CO1 + hydrogen atom, [H] | 112.7
- C-H: C=C(C=CC=O)C1[CH]O1 + hydrogen atom, [H] | 104.4
- C-H: C=C([C]=CC=O)C1CO1 + hydrogen atom, [H] | 103.5
- C-C: [CH]=CC(=C)C1CO1 + formyl radical, [CH]=O | 97.9
- C-H: C=C(C=CC=O)[C]1CO1 + hydrogen atom, [H] | 95.4
- C-C: C=[C]C=CC=O + [CH]1CO1 | 94.8
- C-H: C=C(C=C[C]=O)C1CO1 + hydrogen atom, [H] | 90.5

C=C(C=CC=O)[N+](=O)[O-]

- C-C: C=[C][N+](=O)[O-] + [CH]=CC=O | 119.8
- C-H: [CH]=C(C=CC=O)[N+](=O)[O-] + hydrogen atom, [H] | 113.7
- C-H: C=C(C=[C]C=O)[N+](=O)[O-] + hydrogen atom, [H] | 110.9
- C-H: C=C([C]=CC=O)[N+](=O)[O-] + hydrogen atom, [H] | 103.7
- C-C: [CH]=CC(=C)[N+](=O)[O-] + formyl radical, [CH]=O | 97.0
- C-H: C=C(C=C[C]=O)[N+](=O)[O-] + hydrogen atom, [H] | 91.1
- C-N: C=[C]C=CC=O + O=[N+][O-] | 54.4

C=C(C=CCCO)C1CO1

- C-C: C=[C]C1CO1 + [CH]=CCCO | 114.7
- C-H: [CH]=C(C=CCCO)C1CO1 + hydrogen atom, [H] | 113.3
- C-H: C=C(C=[C]CCO)C1CO1 + hydrogen atom, [H] | 108.0
- O-H: C=C(C=CCC[O])C1CO1 + hydrogen atom, [H] | 106.4
- C-H: C=C(C=CCCO)C1[CH]O1 + hydrogen atom, [H] | 104.1
- C-H: C=C([C]=CCCO)C1CO1 + hydrogen atom, [H] | 102.9
- C-C: [CH]=CC(=C)C1CO1 + [CH2]CO | 102.2
- C-C: C=[C]C=CCCO + [CH]1CO1 | 97.8
- C-H: C=C(C=CCCO)[C]1CO1 + hydrogen atom, [H] | 96.1
- C-O: [CH2]CC=CC(=C)C1CO1 + hydroxyl radical, [OH] | 95.4
- C-H: C=C(C=CC[CH]O)C1CO1 + hydrogen atom, [H] | 94.9
- C-H: C=C(C=C[CH]CO)C1CO1 + hydrogen atom, [H] | 81.8
- C-C: [CH2]C=CC(=C)C1CO1 + [CH2]O | 68.5

C=C(C=CCCO)OC

- C-C: C=[C]OC + [CH]=CCCO | 116.6
- C-H: [CH]=C(C=CCCO)OC + hydrogen atom, [H] | 113.8
- C-H: C=C(C=[C]CCO)OC + hydrogen atom, [H] | 109.3
- C-H: C=C([C]=CCCO)OC + hydrogen atom, [H] | 107.3
- O-H: C=C(C=CCC[O])OC + hydrogen atom, [H] | 106.2
- C-C: [CH]=CC(=C)OC + [CH2]CO | 103.8
- C-H: [CH2]OC(=C)C=CCCO + hydrogen atom, [H] | 98.5
- C-O: [CH2]CC=CC(=C)OC + hydroxyl radical, [OH] | 95.7
- C-H: C=C(C=CC[CH]O)OC + hydrogen atom, [H] | 95.0
- C-O: C=[C]C=CCCO + methoxy radical, C[O] | 92.8
- C-H: C=C(C=C[CH]CO)OC + hydrogen atom, [H] | 83.8
- C-C: [CH2]C=CC(=C)OC + [CH2]O | 69.2
- C-O: C=C([O])C=CCCO + methyl radical, [CH3] | 64.4

C=C(C=CCCO)c1ccc(C(F)(F)F)cc1

- C-F: C=C(C=CCCO)c1ccc([C](F)F)cc1 + fluorine atom, [F] | 118.4
- C-H: C=C(C=CCCO)c1[c]cc(C(F)(F)F)cc1 + hydrogen atom, [H] | 114.0
- C-H: C=C(C=CCCO)c1c[c]c(C(F)(F)F)cc1 + hydrogen atom, [H] | 112.3
- C-H: [CH]=C(C=CCCO)c1ccc(C(F)(F)F)cc1 + hydrogen atom, [H] | 111.1
- C-C: C=C(C=CCCO)c1cc[c]cc1 + F[C](F)F | 109.1
- C-H: C=C(C=[C]CCO)c1ccc(C(F)(F)F)cc1 + hydrogen atom, [H] | 108.1
- C-C: C=[C]c1ccc(C(F)(F)F)cc1 + [CH]=CCCO | 105.8
- O-H: C=C(C=CCC[O])c1ccc(C(F)(F)F)cc1 + hydrogen atom, [H] | 104.6
- C-C: C=[C]C=CCCO + FC(F)(F)c1cc[c]cc1 | 104.1
- C-C: [CH]=CC(=C)c1ccc(C(F)(F)F)cc1 + [CH2]CO | 101.2
- C-H: C=C([C]=CCCO)c1ccc(C(F)(F)F)cc1 + hydrogen atom, [H] | 100.7
- C-O: [CH2]CC=CC(=C)c1ccc(C(F)(F)F)cc1 + hydroxyl radical, [OH] | 94.3
- C-H: C=C(C=CC[CH]O)c1ccc(C(F)(F)F)cc1 + hydrogen atom, [H] | 93.4
- C-H: C=C(C=C[CH]CO)c1ccc(C(F)(F)F)cc1 + hydrogen atom, [H] | 81.3
- C-C: [CH2]C=CC(=C)c1ccc(C(F)(F)F)cc1 + [CH2]O | 66.6

C=C(C=CCCl)[N+](=O)[O-]

- C-C: C=[C][N+](=O)[O-] + [CH]=CCCl | 120.1
- C-H: [CH]=C(C=CCCl)[N+](=O)[O-] + hydrogen atom, [H] | 113.9
- C-H: C=C(C=[C]CCl)[N+](=O)[O-] + hydrogen atom, [H] | 108.8
- C-H: C=C([C]=CCCl)[N+](=O)[O-] + hydrogen atom, [H] | 103.1
- C-C: [CH]=CC(=C)[N+](=O)[O-] + [CH2]Cl | 99.8
- C-H: C=C(C=C[CH]Cl)[N+](=O)[O-] + hydrogen atom, [H] | 79.1
- C-Cl: [CH2]C=CC(=C)[N+](=O)[O-] + chlorine atom, [Cl] | 63.3
- C-N: C=[C]C=CCCl + O=[N+][O-] | 58.1

C=C(C=CCF)C(N)=O

- C-C: C=[C]C(N)=O + [CH]=CCF | 114.2
- C-H: [CH]=C(C=CCF)C(N)=O + hydrogen atom, [H] | 111.9
- N-H: C=C(C=CCF)C([NH])=O + hydrogen atom, [H] | 111.1
- C-H: C=C(C=[C]CF)C(N)=O + hydrogen atom, [H] | 110.1
- C-C: [CH]=CC(=C)C(N)=O + [CH2]F | 103.5
- C-H: C=C([C]=CCF)C(N)=O + hydrogen atom, [H] | 100.2
- C-N: C=C([C]=O)C=CCF + amino radical, [NH2] | 97.2
- C-F: [CH2]C=CC(=C)C(N)=O + fluorine atom, [F] | 92.7
- C-C: C=[C]C=CCF + N[C]=O | 87.8
- C-H: C=C(C=C[CH]F)C(N)=O + hydrogen atom, [H] | 79.4